## Electron affinities of radicals, calculated (gas phase, 298.15 K, ±0.016 eV)

radical,anion,electron affinity (eV)
C=CC[O],C=CC[O-],1.965